## Calculated conformers of CC(C)(C)[C@@H]1SCN[C@@]2(O[C@H]3S[C@@H](NO)C[C@@H]3NN)CCO[C@H]12 (gas phase, atoms numbered as in the SMILES, hydrogens last, machine-learned potential, ±0.1 kcal/mol)

conformer  shape                                                                                                                                                                             ΔE (kcal/mol)
1          C1-C2-C5-S6 46°; N8-C9-O10-C11 71°; C9-O10-C11-S12 93°; S12-C13-N14-O15 -69°; C13-N14-O15-H40 111°; C2 on C5 axial; O10 on C9 axial; C20 on C9 equatorial; O22 on C23 equatorial  0.00
2          C1-C2-C5-S6 -49°; N8-C9-O10-C11 54°; C9-O10-C11-S12 92°; S12-C13-N14-O15 173°; C13-N14-O15-H40 124°                                                                               0.82
3          C1-C2-C5-S6 72°; N8-C9-O10-C11 52°; C9-O10-C11-S12 89°; S12-C13-N14-O15 58°; C13-N14-O15-H40 122°                                                                                 1.42
4          C1-C2-C5-S6 71°; N8-C9-O10-C11 23°; C9-O10-C11-S12 61°; S12-C13-N14-O15 75°; C13-N14-O15-H40 -119°                                                                                2.03
5          C1-C2-C5-S6 -48°; N8-C9-O10-C11 52°; C9-O10-C11-S12 91°; S12-C13-N14-O15 55°; C13-N14-O15-H40 122°                                                                                2.37